Bonds broken and formed, computed (gas phase, 298.15 K, bond dissociation enthalpies in kJ/mol, from a machine-learned potential, ±1.9 kJ/mol):

Nc1ncns1 + CCl -> CNc1ncns1 + Cl
Broken: N-H in Nc1ncns1 392.6, C-Cl in CCl 349.7
Formed: N-C in CNc1ncns1 320.5, H-Cl in Cl 431.1
ΔH = 742.3 - 751.6 = -9.3 kJ/mol